Conformers of O=C(O)[C@H]1SCS[C@]2(O)C[C@@H](F)[C@@H]3CCC[C@@H]3N[C@H]12, calculated (isolated molecules, atoms numbered as in the SMILES, hydrogens last, from a machine-learned potential, ±0.1 kcal/mol):

conformer: shape | relative energy (kcal/mol)
1: O1-C2-O3-H20 -1°; O1-C2-C4-S5 3°; S7-C8-O9-H24 47° | 0.00
2: O1-C2-O3-H20 -1°; O1-C2-C4-S5 143°; S7-C8-O9-H24 -169°; hydrogen bond N18-H···O1 2.29 Å | 2.57
3: O1-C2-O3-H20 2°; O1-C2-C4-S5 -100°; S7-C8-O9-H24 -53°; hydrogen bond N18-H···O1 2.06 Å | 3.30
4: O1-C2-O3-H20 -175°; O1-C2-C4-S5 0°; S7-C8-O9-H24 -55°; hydrogen bond O3-H···N18 1.82 Å | 3.74
5: O1-C2-O3-H20 -2°; O1-C2-C4-S5 138°; S7-C8-O9-H24 -72° | 4.31